Conformers, calculated (gas phase, atoms numbered as in the SMILES, hydrogens last, ±0.1 kcal/mol)

NN(CSc1cc(Cl)ncn1)/C(=C\F)c1cncnn1:

conformer: shape | energy above the lowest (kcal/mol)
- 1: H21-N1-N2-C3 64°; N1-N2-C3-S4 -69°; N2-C3-S4-C5 -71°; C3-S4-C5-C6 172°; N1-N2-C12-C13 -115° | 0.00
- 2: H21-N1-N2-C3 71°; N1-N2-C3-S4 -65°; N2-C3-S4-C5 101°; C3-S4-C5-C6 174°; N1-N2-C12-C13 -122° | 0.42
- 3: H21-N1-N2-C3 74°; N1-N2-C3-S4 -66°; N2-C3-S4-C5 -80°; C3-S4-C5-C6 175°; N1-N2-C12-C13 -44° | 0.65
- 4: H21-N1-N2-C3 -100°; N1-N2-C3-S4 -92°; N2-C3-S4-C5 -97°; C3-S4-C5-C6 164°; N1-N2-C12-C13 -32° | 1.57

NN(CSc1cnn[nH]1)[C@H]1CCNCN1:

- 1: H16-N1-N2-C3 46°; N1-N2-C3-S4 -59°; N2-C3-S4-C5 -109°; C3-S4-C5-C6 -147°; N1-N2-C10-C11 58°; N2 on C10 equatorial; hydrogen bond N9-H···N15 1.98 Å | 0.00
- 2: H16-N1-N2-C3 -45°; N1-N2-C3-S4 -66°; N2-C3-S4-C5 -69°; C3-S4-C5-C6 -134°; N1-N2-C10-C11 60°; N2 on C10 axial | 0.67
- 3: H16-N1-N2-C3 -89°; N1-N2-C3-S4 71°; N2-C3-S4-C5 -92°; C3-S4-C5-C6 -62°; N1-N2-C10-C11 -69°; N2 on C10 equatorial | 2.69
- 4: H16-N1-N2-C3 -137°; N1-N2-C3-S4 -67°; N2-C3-S4-C5 100°; C3-S4-C5-C6 -50°; N1-N2-C10-C11 -74°; N2 on C10 equatorial; hydrogen bond N1-H···N15 2.24 Å | 2.81
- 5: H16-N1-N2-C3 40°; N1-N2-C3-S4 -58°; N2-C3-S4-C5 -89°; C3-S4-C5-C6 -79°; N1-N2-C10-C11 179°; N2 on C10 equatorial | 3.31